Calculated interaction energies (isolated molecules, molecules kept rigid in the shapes that they have in contact, zero with the same shapes far apart, from a machine-learned potential, ±0.1 kcal/mol):

CC[C@@H](Cl)CN and C1CO1, H···O

{"distance_angstrom": 1.72, "interaction_energy_kcal_per_mol": -2.1}
{"distance_angstrom": 1.92, "interaction_energy_kcal_per_mol": -5.1}
{"distance_angstrom": 2.12, "interaction_energy_kcal_per_mol": -5.7}
{"distance_angstrom": 2.32, "interaction_energy_kcal_per_mol": -5.4}
{"distance_angstrom": 2.52, "interaction_energy_kcal_per_mol": -4.7}
{"distance_angstrom": 2.82, "interaction_energy_kcal_per_mol": -3.6}
{"distance_angstrom": 3.12, "interaction_energy_kcal_per_mol": -2.7}
{"distance_angstrom": 3.62, "interaction_energy_kcal_per_mol": -1.7}
{"distance_angstrom": 4.12, "interaction_energy_kcal_per_mol": -1.1}
{"distance_angstrom": 5.12, "interaction_energy_kcal_per_mol": -0.5}
{"distance_angstrom": 6.12, "interaction_energy_kcal_per_mol": -0.3}
{"distance_angstrom": 8.12, "interaction_energy_kcal_per_mol": -0.1}

C/C=C/[C@@H]1CO1 and Oc1ccccc1, O···H

{"distance_angstrom": 1.42, "interaction_energy_kcal_per_mol": -2.5}
{"distance_angstrom": 1.62, "interaction_energy_kcal_per_mol": -7.9}
{"distance_angstrom": 1.82, "interaction_energy_kcal_per_mol": -9.0}
{"distance_angstrom": 2.02, "interaction_energy_kcal_per_mol": -8.5}
{"distance_angstrom": 2.22, "interaction_energy_kcal_per_mol": -7.3}
{"distance_angstrom": 2.52, "interaction_energy_kcal_per_mol": -5.6}
{"distance_angstrom": 2.82, "interaction_energy_kcal_per_mol": -4.1}
{"distance_angstrom": 3.32, "interaction_energy_kcal_per_mol": -2.5}
{"distance_angstrom": 3.82, "interaction_energy_kcal_per_mol": -1.6}
{"distance_angstrom": 4.82, "interaction_energy_kcal_per_mol": -0.7}
{"distance_angstrom": 5.82, "interaction_energy_kcal_per_mol": -0.4}
{"distance_angstrom": 7.82, "interaction_energy_kcal_per_mol": -0.1}

N#CCCCCl and ClC(Cl)Cl, Cl···Cl

{"distance_angstrom": 3.33, "interaction_energy_kcal_per_mol": -3.7}
{"distance_angstrom": 3.53, "interaction_energy_kcal_per_mol": -5.2}
{"distance_angstrom": 3.73, "interaction_energy_kcal_per_mol": -5.6}
{"distance_angstrom": 3.93, "interaction_energy_kcal_per_mol": -5.3}
{"distance_angstrom": 4.13, "interaction_energy_kcal_per_mol": -4.8}
{"distance_angstrom": 4.43, "interaction_energy_kcal_per_mol": -3.9}
{"distance_angstrom": 4.73, "interaction_energy_kcal_per_mol": -3.1}
{"distance_angstrom": 5.23, "interaction_energy_kcal_per_mol": -2.0}
{"distance_angstrom": 5.73, "interaction_energy_kcal_per_mol": -1.3}
{"distance_angstrom": 6.73, "interaction_energy_kcal_per_mol": -0.6}
{"distance_angstrom": 7.73, "interaction_energy_kcal_per_mol": -0.3}
{"distance_angstrom": 9.73, "interaction_energy_kcal_per_mol": -0.1}

C=CCC(=C)C and C=O, C···C

{"distance_angstrom": 2.72, "interaction_energy_kcal_per_mol": -1.5}
{"distance_angstrom": 2.92, "interaction_energy_kcal_per_mol": -3.1}
{"distance_angstrom": 3.12, "interaction_energy_kcal_per_mol": -3.5}
{"distance_angstrom": 3.32, "interaction_energy_kcal_per_mol": -3.3}
{"distance_angstrom": 3.52, "interaction_energy_kcal_per_mol": -2.9}
{"distance_angstrom": 3.82, "interaction_energy_kcal_per_mol": -2.2}
{"distance_angstrom": 4.12, "interaction_energy_kcal_per_mol": -1.6}
{"distance_angstrom": 4.62, "interaction_energy_kcal_per_mol": -1.0}
{"distance_angstrom": 5.12, "interaction_energy_kcal_per_mol": -0.6}
{"distance_angstrom": 6.12, "interaction_energy_kcal_per_mol": -0.2}
{"distance_angstrom": 7.12, "interaction_energy_kcal_per_mol": -0.1}
{"distance_angstrom": 9.12, "interaction_energy_kcal_per_mol": 0.0}